**Calculated bond lengths and angles of CN(c1ccccn1)[C@@]1(C(F)(F)F)CC[C@]2(O)CCC[C@@H]2S1 (gas phase, atoms numbered as in the SMILES, hydrogens last)**

| bond | length (Å) |
| --- | --- |
| C1-N2 | 1.461 |
| N2-C3 | 1.404 |
| C3:C4 | 1.400 |
| C4:C5 | 1.386 |
| C5:C6 | 1.389 |
| C6:C7 | 1.388 |
| C7:N8 | 1.334 |
| N2-C9 | 1.446 |
| C9-C10 | 1.541 |
| C10-F11 | 1.334 |
| C10-F12 | 1.341 |
| C10-F13 | 1.335 |
| C9-C14 | 1.537 |
| C14-C15 | 1.526 |
| C15-C16 | 1.522 |
| C16-O17 | 1.431 |
| C16-C18 | 1.526 |
| C18-C19 | 1.543 |
| C19-C20 | 1.544 |
| C20-C21 | 1.530 |
| C21-S22 | 1.809 |
| N8:C3 | 1.339 |
| S22-C9 | 1.848 |
| C21-C16 | 1.535 |
| C1-H23 | 1.092 |
| C1-H24 | 1.085 |
| C1-H25 | 1.086 |
| C4-H26 | 1.077 |
| C5-H27 | 1.081 |
| C6-H28 | 1.079 |
| C7-H29 | 1.083 |
| C14-H30 | 1.088 |
| C14-H31 | 1.089 |
| C15-H32 | 1.091 |
| C15-H33 | 1.092 |
| O17-H34 | 0.962 |
| C18-H35 | 1.088 |
| C18-H36 | 1.089 |
| C19-H37 | 1.088 |
| C19-H38 | 1.088 |
| C20-H39 | 1.088 |
| C20-H40 | 1.089 |
| C21-H41 | 1.092 |

| angle | value (degrees) |
| --- | --- |
| C1-N2-C3 | 115.4 |
| C1-N2-C9 | 120.8 |
| C3-N2-C9 | 123.8 |
| N2-C3-C4 | 122.8 |
| N2-C3-N8 | 115.3 |
| C4-C3-N8 | 121.8 |
| C3-C4-C5 | 118.9 |
| C4-C5-C6 | 119.3 |
| C5-C6-C7 | 117.6 |
| C6-C7-N8 | 123.9 |
| C7-N8-C3 | 118.4 |
| N2-C9-C10 | 110.9 |
| N2-C9-C14 | 114.1 |
| N2-C9-S22 | 111.1 |